## Reaction thermochemistry (computed, gas phase, 298.15 K, ±2 kJ/mol)

reaction	type	heat of reaction (kJ/mol)	Gibbs energy of reaction (kJ/mol)
CCC(Br)COP(=O)(OC)OC → CC=CCOP(=O)(OC)OC + Br	reverse of the addition of hydrogen bromide to the C=C bond	73	28
COP(=O)(OC)OCCC(C)Br → CC=CCOP(=O)(OC)OC + Br	reverse of the addition of hydrogen bromide to the C=C bond	81	32
C=CCOP(=O)(OC)OC + CC → CC=CCOP(=O)(OC)OC + C	reverse of the exchange of groups with methane	-22	-18
CCCCOP(=O)(OC)OC → CC=CCOP(=O)(OC)OC + [H][H]	reverse of the hydrogenation of the C=C bond	122	85
CC=CC(Cl)OS(C)(=O)=O + Cl → CC=CCOS(C)(=O)=O + ClCl	reverse of the chlorination of a saturated carbon	128	123
CC=CCOS(=O)(=O)CCl + Cl → CC=CCOS(C)(=O)=O + ClCl	reverse of the chlorination of a saturated carbon	89	86
CC(Br)CCOS(C)(=O)=O → CC=CCOS(C)(=O)=O + Br	reverse of the addition of hydrogen bromide to the C=C bond	81	31
CCC(Br)COS(C)(=O)=O → CC=CCOS(C)(=O)=O + Br	reverse of the addition of hydrogen bromide to the C=C bond	69	20
CC(Cl)CCP(=O)(O)O → CC=CCP(=O)(O)O + Cl	reverse of the addition of hydrogen chloride to the C=C bond	65	19
C=CC + CCP(=O)(O)O → CC=CCP(=O)(O)O + C	reverse of the exchange of groups with methane	-20	-11
CCC(Br)CP(=O)(O)O → CC=CCP(=O)(O)O + Br	reverse of the addition of hydrogen bromide to the C=C bond	67	19
C=CCP(=O)(O)O + CC → CC=CCP(=O)(O)O + C	reverse of the exchange of groups with methane	-22	-20
CCCC(Cl)COOC → CCC=CCOOC + Cl	reverse of the addition of hydrogen chloride to the C=C bond	67	24
C=CCC + CCOOC → CCC=CCOOC + C	reverse of the exchange of groups with methane	-18	-7
CCCC(Br)COOC → CCC=CCOOC + Br	reverse of the addition of hydrogen bromide to the C=C bond	76	32
CCCC(O)COOC → CCC=CCOOC + O	reverse of the addition of water to the C=C bond	48	1